Relaxed molecules, calculated positions (Å). Atoms in the order of the SMILES, hydrogens last

Positions:
F1 1.986 4.146 -2.523
C2 1.587 3.163 -1.697
C3 1.882 1.853 -2.026
C4 1.460 0.844 -1.168
C5 0.753 1.134 0.002
C6 0.321 0.052 0.922
C7 -0.313 -1.052 0.495
C8 -0.793 -1.342 -0.883
C9 -2.173 -2.029 -1.041
C10 -1.591 -2.840 -2.218
C11 -0.186 -2.546 -1.652
C12 0.645 0.284 2.357
C13 0.010 -0.496 3.467
C14 -0.378 0.940 3.260
C15 0.497 2.475 0.306
C16 0.902 3.497 -0.543
H17 2.435 1.639 -2.928
H18 1.698 -0.185 -1.399
H19 -0.531 -1.824 1.226
H20 -0.754 -0.452 -1.510
H21 -3.036 -1.393 -1.223
H22 -2.378 -2.673 -0.185
H23 -1.750 -2.329 -3.166
H24 -1.892 -3.880 -2.319
H25 0.131 -3.323 -0.957
H26 0.625 -2.341 -2.352
H27 1.665 0.601 2.533
H28 0.629 -0.735 4.318
H29 -0.723 -1.246 3.216
H30 -0.036 1.676 3.971
H31 -1.352 1.124 2.830
H32 -0.037 2.720 1.213
H33 0.695 4.533 -0.324

Bonds of each atom but hydrogen, with their lengths:
F1: C2 1.345
C2: F1 1.345, C3 1.383, C16 1.383
C3: C2 1.383, C4 1.390, H17 1.079
C4: C3 1.390, C5 1.397, H18 1.081
C5: C4 1.397, C6 1.485, C15 1.399
C6: C5 1.485, C7 1.343, C12 1.489
C7: C6 1.343, C8 1.488, H19 1.085
C8: C7 1.488, C9 1.550, C11 1.552, H20 1.089
C9: C8 1.550, C10 1.543, H21 1.087, H22 1.091
C10: C9 1.543, C11 1.543, H23 1.089, H24 1.087
C11: C8 1.552, C10 1.543, H25 1.090, H26 1.091
C12: C6 1.489, C13 1.498, C14 1.514, H27 1.083
C13: C12 1.498, C14 1.502, H28 1.079, H29 1.078
C14: C12 1.514, C13 1.502, H30 1.079, H31 1.080
C15: C5 1.399, C16 1.389, H32 1.081
C16: C2 1.383, C15 1.389, H33 1.079

Double bond: C6=C7
Aromatic bonds: C2:C3, C2:C16, C3:C4, C4:C5, C5:C15, C15:C16

C6=C7 Z: C5 and C8 on the same side

SMILES: Fc1ccc(/C(=C\C2CCC2)C2CC2)cc1

Positions:
C1 0.204 -0.129 2.630
C2 0.438 1.065 2.089
C3 -0.160 1.558 0.803
C4 -1.168 0.679 0.231
C5 -1.970 -0.079 -0.255
C6 -2.947 -0.987 -0.849
S7 1.186 1.898 -0.409
C8 1.769 0.272 -0.662
C9 2.127 -0.152 -1.878
S10 2.993 -1.666 -2.086
H11 -0.480 -0.827 2.169
H12 0.687 -0.420 3.551
H13 1.128 1.756 2.557
H14 -0.580 2.553 0.961
H15 -3.931 -0.837 -0.409
H16 -3.023 -0.819 -1.922
H17 -2.654 -2.023 -0.687
H18 1.895 -0.351 0.217
H19 1.978 0.464 -2.754
H20 2.508 -1.954 -3.298

Bonds of each atom but hydrogen, with their lengths:
C1: C2 1.332, H11 1.081, H12 1.080
C2: C1 1.332, C3 1.501, H13 1.083
C3: C2 1.501, C4 1.455, S7 1.843, H14 1.092
C4: C3 1.455, C5 1.206
C5: C4 1.206, C6 1.460
C6: C5 1.460, H15 1.088, H16 1.089, H17 1.089
S7: C3 1.843, C8 1.746
C8: S7 1.746, C9 1.337, H18 1.085
C9: C8 1.337, S10 1.757, H19 1.081
S10: C9 1.757, H20 1.337

Double bonds: C1=C2, C8=C9
Triple bond: C4#C5

C3 [C@H]: H14, C4, S7 anticlockwise seen from C2
C8=C9 E: S7 and S10 on opposite sides

SMILES: C=C[C@H](C#CC)S/C=C/S

Positions:
C1 0.317 -1.674 1.661
O2 -0.590 -1.907 0.604
C3 -0.104 -1.420 -0.630
C4 -0.032 0.067 -0.653
C5 0.891 0.969 -1.020
C6 -0.014 2.138 -0.757
Cl7 0.561 3.298 0.475
C8 -1.066 1.105 -0.261
H9 0.493 -0.607 1.816
H10 -0.125 -2.100 2.557
H11 1.277 -2.161 1.466
H12 0.882 -1.844 -0.854
H13 -0.808 -1.771 -1.384
H14 1.902 0.911 -1.396
H15 -0.312 2.729 -1.618
H16 -1.265 1.176 0.806
H17 -2.006 1.092 -0.812

Bonds of each atom but hydrogen, with their lengths:
C1: O2 1.412, H9 1.092, H10 1.086, H11 1.094
O2: C1 1.412, C3 1.413
C3: O2 1.413, C4 1.489, H12 1.096, H13 1.090
C4: C3 1.489, C5 1.342, C8 1.517
C5: C4 1.342, C6 1.502, H14 1.080
C6: C5 1.502, Cl7 1.787, C8 1.556, H15 1.086
Cl7: C6 1.787
C8: C4 1.517, C6 1.556, H16 1.088, H17 1.090

Double bond: C4=C5

C6 [C@H]: H15, Cl7, C8 anticlockwise seen from C5

SMILES: COCC1=C[C@H](Cl)C1

Positions:
C1 -0.473 0.235 2.842
C2 -0.002 -0.478 1.821
C3 1.001 0.046 0.838
C4 0.519 -0.145 -0.591
Br5 1.974 0.749 -1.780
O6 0.503 -1.466 -0.874
C7 -0.067 -1.837 -2.129
O8 -0.681 0.413 -0.913
C9 -0.869 1.781 -0.571
H10 -0.154 1.256 3.009
H11 -1.180 -0.184 3.542
H12 -0.333 -1.499 1.673
H13 1.942 -0.498 0.913
H14 1.214 1.098 1.019
H15 0.132 -2.898 -2.235
H16 0.415 -1.282 -2.933
H17 -1.137 -1.649 -2.136
H18 -0.068 2.388 -0.992
H19 -0.914 1.906 0.510
H20 -1.818 2.065 -1.011

Bonds of each atom but hydrogen, with their lengths:
C1: C2 1.331, H10 1.083, H11 1.080
C2: C1 1.331, C3 1.499, H12 1.083
C3: C2 1.499, C4 1.520, H13 1.090, H14 1.089
C4: C3 1.520, Br5 2.081, O6 1.351, O8 1.362
Br5: C4 2.081
O6: C4 1.351, C7 1.427
C7: O6 1.427, H15 1.085, H16 1.089, H17 1.086
O8: C4 1.362, C9 1.423
C9: O8 1.423, H18 1.090, H19 1.089, H20 1.084

Double bond: C1=C2

SMILES: C=CCC(Br)(OC)OC

Positions:
C1 0.338 -3.583 -2.468
C2 0.033 -2.724 -1.282
O3 -0.778 -2.962 -0.425
O4 0.790 -1.603 -1.286
C5 0.441 -0.675 -0.278
C6 -0.901 -0.025 -0.568
O7 -1.473 -0.186 -1.617
C8 -1.482 0.838 0.540
C9 -0.495 1.767 1.151
C10 -0.162 3.059 0.900
C11 0.916 3.378 1.789
C12 1.154 2.256 2.507
O13 0.304 1.259 2.133
H14 1.411 -3.672 -2.606
H15 -0.117 -4.557 -2.334
H16 -0.078 -3.103 -3.352
H17 0.414 -1.146 0.705
H18 1.217 0.088 -0.278
H19 -1.873 0.166 1.308
H20 -2.313 1.395 0.115
H21 -0.628 3.701 0.174
H22 1.433 4.316 1.881
H23 1.847 2.012 3.289

Bonds of each atom but hydrogen, with their lengths:
C1: C2 1.496, H14 1.085, H15 1.083, H16 1.089
C2: C1 1.496, O3 1.204, O4 1.353
O3: C2 1.204
O4: C2 1.353, C5 1.414
C5: O4 1.414, C6 1.519, H17 1.090, H18 1.088
C6: C5 1.519, O7 1.206, C8 1.520
O7: C6 1.206
C8: C6 1.520, C9 1.487, H19 1.093, H20 1.087
C9: C8 1.487, C10 1.358, O13 1.364
C10: C9 1.358, C11 1.433, H21 1.075
C11: C10 1.433, C12 1.353, H22 1.075
C12: C11 1.353, O13 1.362, H23 1.073
O13: C9 1.364, C12 1.362

Double bonds: C2=O3, C6=O7
Aromatic bonds: C9:C10, C9:O13, C10:C11, C11:C12, C12:O13

SMILES: CC(=O)OCC(=O)Cc1ccco1

Positions:
C1 3.452 4.799 0.649
C2 2.561 3.645 0.288
C3 1.479 3.814 -0.574
C4 0.628 2.760 -0.877
C5 0.845 1.489 -0.335
C6 -0.050 0.380 -0.675
C7 -0.788 0.201 -1.814
C8 -1.550 -0.998 -1.803
C9 -1.393 -1.730 -0.657
C10 -2.050 -3.009 -0.286
C11 -1.226 -4.172 0.324
C12 -2.448 -4.519 1.199
C13 -2.955 -3.079 0.973
S14 -0.299 -0.936 0.416
C15 1.934 1.316 0.523
C16 2.772 2.378 0.832
H17 3.410 5.579 -0.109
H18 3.148 5.243 1.599
H19 4.488 4.478 0.753
H20 1.291 4.789 -1.006
H21 -0.221 2.925 -1.525
H22 -0.765 0.893 -2.643
H23 -2.190 -1.316 -2.611
H24 -2.607 -3.369 -1.153
H25 -0.838 -4.925 -0.359
H26 -0.409 -3.781 0.929
H27 -2.267 -4.840 2.221
H28 -3.094 -5.245 0.705
H29 -4.021 -2.913 0.836
H30 -2.581 -2.404 1.744
H31 2.134 0.337 0.940
H32 3.611 2.217 1.496

Bonds of each atom but hydrogen, with their lengths:
C1: C2 1.502, H17 1.088, H18 1.092, H19 1.090
C2: C1 1.502, C3 1.394, C16 1.395
C3: C2 1.394, C4 1.388, H20 1.083
C4: C3 1.388, C5 1.399, H21 1.081
C5: C4 1.399, C6 1.465, C15 1.397
C6: C5 1.465, C7 1.369, S14 1.727
C7: C6 1.369, C8 1.421, H22 1.080
C8: C7 1.421, C9 1.369, H23 1.079
C9: C8 1.369, C10 1.485, S14 1.726
C10: C9 1.485, C11 1.550, C13 1.552, H24 1.092
C11: C10 1.550, C12 1.543, H25 1.088, H26 1.089
C12: C11 1.543, C13 1.543, H27 1.086, H28 1.090
C13: C10 1.552, C12 1.543, H29 1.088, H30 1.091
S14: C6 1.727, C9 1.726
C15: C5 1.397, C16 1.388, H31 1.083
C16: C2 1.395, C15 1.388, H32 1.082

Aromatic bonds: C2:C3, C2:C16, C3:C4, C4:C5, C5:C15, C6:C7, C6:S14, C7:C8, C8:C9, C9:S14, C15:C16

SMILES: Cc1ccc(-c2ccc(C3CCC3)s2)cc1

Positions:
N1 0.389 -2.713 -2.165
C2 0.898 -1.772 -1.724
C3 1.509 -0.560 -1.129
N4 0.624 0.142 -0.237
C5 -0.380 0.904 -0.824
C6 -1.384 1.422 -0.091
C7 -1.383 1.185 1.342
C8 -0.579 0.246 1.860
C9 0.228 -0.626 0.941
H10 2.403 -0.864 -0.588
H11 1.816 0.101 -1.938
H12 -0.259 1.120 -1.877
H13 -2.113 2.064 -0.555
H14 -2.010 1.790 1.982
H15 -0.540 0.054 2.923
H16 -0.354 -1.516 0.645
H17 1.136 -0.977 1.432

Bonds of each atom but hydrogen, with their lengths:
N1: C2 1.157
C2: N1 1.157, C3 1.482
C3: C2 1.482, N4 1.439, H10 1.088, H11 1.089
N4: C3 1.439, C5 1.390, C9 1.461
C5: N4 1.390, C6 1.347, H12 1.082
C6: C5 1.347, C7 1.452, H13 1.077
C7: C6 1.452, C8 1.340, H14 1.081
C8: C7 1.340, C9 1.502, H15 1.081
C9: N4 1.461, C8 1.502, H16 1.104, H17 1.090

Double bonds: C5=C6, C7=C8
Triple bond: N1#C2

SMILES: N#CCN1C=CC=CC1

Positions:
O1 -0.964 -0.946 -1.646
C2 -1.931 -0.388 -2.094
O3 -3.025 -1.048 -2.517
C4 -2.074 1.099 -2.267
C5 -0.865 1.827 -1.719
C6 -0.756 1.665 -0.226
O7 -1.679 1.335 0.483
C8 0.600 2.010 0.405
O9 1.374 2.708 -0.209
C10 0.874 1.422 1.765
C11 1.135 -0.058 1.603
C12 0.141 -0.997 1.866
C13 0.374 -2.354 1.676
C14 1.613 -2.750 1.212
F15 1.847 -4.060 1.024
C16 2.623 -1.847 0.933
C17 2.372 -0.495 1.129
H18 -2.850 -1.986 -2.375
H19 -2.211 1.302 -3.329
H20 -2.989 1.408 -1.762
H21 -0.922 2.897 -1.930
H22 0.058 1.473 -2.174
H23 1.740 1.934 2.180
H24 0.008 1.579 2.405
H25 -0.829 -0.662 2.208
H26 -0.387 -3.093 1.874
H27 3.575 -2.202 0.569
H28 3.147 0.228 0.911

Bonds of each atom but hydrogen, with their lengths:
O1: C2 1.203
C2: O1 1.203, O3 1.346, C4 1.504
O3: C2 1.346, H18 0.965
C4: C2 1.504, C5 1.514, H19 1.090, H20 1.090
C5: C4 1.514, C6 1.506, H21 1.092, H22 1.088
C6: C5 1.506, O7 1.210, C8 1.535
O7: C6 1.210
C8: C6 1.535, O9 1.210, C10 1.507
O9: C8 1.210
C10: C8 1.507, C11 1.512, H23 1.088, H24 1.088
C11: C10 1.512, C12 1.392, C17 1.395
C12: C11 1.392, C13 1.390, H25 1.082
C13: C12 1.390, C14 1.381, H26 1.079
C14: C13 1.381, F15 1.344, C16 1.383
F15: C14 1.344
C16: C14 1.383, C17 1.389, H27 1.079
C17: C11 1.395, C16 1.389, H28 1.082

Double bonds: O1=C2, C6=O7, C8=O9
Aromatic bonds: C11:C12, C11:C17, C12:C13, C13:C14, C14:C16, C16:C17

SMILES: O=C(O)CCC(=O)C(=O)Cc1ccc(F)cc1